## Bond strengths of CSc1cc(C#N)no1, calculated (isolated molecules, 298.15 K, ±0.02 eV)

| bond | radicals formed | bond dissociation enthalpy (eV) |
| --- | --- | --- |
| C-C | CSc1c[c]no1 + [C]#N | 5.747 |
| C-H | CSc1[c]c(C#N)no1 + hydrogen atom ([H]) | 5.355 |
| C-H | [CH2]Sc1cc(C#N)no1 + hydrogen atom ([H]) | 4.171 |
| C-S | C[S] + N#Cc1c[c]on1 | 4.071 |
| C-S | methyl radical ([CH3]) + N#Cc1cc([S])on1 | 2.951 |